# Calculated geometry (isolated molecules, Å, at the energy minimum)

22
C10H10ClN
C -2.04 -1.01 -0.71
H 4.10 0.98 1.77
Cl 2.77 2.83 2.40
H -3.11 -1.48 -3.02
N -2.10 -1.48 -3.09
H -1.83 -0.62 1.38
C -0.16 -0.44 -2.09
H -3.03 -1.43 -0.60
H 0.54 1.42 3.39
C -1.36 -0.55 0.40
H -1.80 -1.09 -3.97
H -1.07 1.21 2.50
H 0.32 -0.40 -3.06
C 0.64 0.51 1.48
H 2.48 -0.59 1.09
C 0.00 1.08 2.52
H 1.51 0.43 -1.08
C 0.51 0.02 -0.96
C 3.05 1.22 1.83
C 2.11 0.35 1.47
C -0.08 -0.01 0.30
C -1.45 -0.96 -1.98

Structure: C=C(/C=C\Cl)c1ccc(N)cc1

22
C8H13F
H 2.42 -0.87 0.98
H 0.12 2.13 0.91
H -0.41 -0.23 2.07
H -0.55 -0.38 -2.47
H -2.71 1.87 -0.27
H 0.27 -1.85 1.86
H 1.22 -1.53 -1.71
H -1.27 -1.43 1.11
C 0.47 -0.60 0.11
H -0.30 -2.22 -1.11
C -0.28 -1.05 1.37
H 2.40 0.28 -0.36
C -0.73 0.48 -1.84
C -1.85 2.24 0.28
C -0.32 0.52 -0.57
H 1.22 -2.57 -0.28
H -1.23 1.32 -2.28
C 1.85 -0.07 0.51
F -2.13 3.32 1.02
H 1.78 0.75 1.23
C -0.64 1.70 0.27
C 0.66 -1.80 -0.81

Structure: C=C(/C=C/F)C(C)(C)C